Conformers (calculated, isolated molecules, atoms numbered as in the SMILES, hydrogens last, from a machine-learned potential, ±0.1 kcal/mol)

CC(C)c1cccc2nc(Cl)ccc12:

conformer: shape, energy above the lowest (kcal/mol)
1: C1-C2-C4-C5 22°, 0.00
2: C1-C2-C4-C5 -115°, 1.81

CC(C)c1cccc2nccnc12:

1: C1-C2-C4-C5 62°, 0.00
2: C1-C2-C4-C5 -117°, 0.35